# Calculated enthalpies of isomers of C7H14F3NO2Si (isolated molecules, 298.15 K, from a machine-learned potential, ±3 kJ/mol)

isomer,enthalpy above the lowest of these (kJ/mol)
C[Si](C)(C)CN(C=O)COC(F)(F)F,0
C[Si](C)(C)COC(=N)COC(F)(F)F,51